Calculated electron affinities of radicals (isolated molecules, 298.15 K, machine-learned potential, ±2 kJ/mol)

| radical | anion | electron affinity (kJ/mol) |
| --- | --- | --- |
| [O]Cc1cccnc1Br | [O-]Cc1cccnc1Br | 245 |
| [O]Cc1cccnc1CO | [O-]Cc1cccnc1CO | 245 |
| [O]c1cccnc1 | [O-]c1cccnc1 | 246 |
| [O]c1ccccn1 | [O-]c1ccccn1 | 261 |
| [O]c1cccnc1-c1ccccc1 | [O-]c1cccnc1-c1ccccc1 | 263 |
| [O]Cc1ncccc1CO | [O-]Cc1ncccc1CO | 280 |
| [O]c1cccnc1Br | [O-]c1cccnc1Br | 281 |